Computed conformers of O=CCCC[SiH3] (isolated molecules, atoms numbered as in the SMILES, hydrogens last, from a machine-learned potential, ±0.4 kJ/mol):

conformer: shape, ΔE (kJ/mol)
1: O1-C2-C3-C4 6°; C2-C3-C4-C5 72°; C3-C4-C5-Si6 -179°, 0.00
2: O1-C2-C3-C4 6°; C2-C3-C4-C5 67°; C3-C4-C5-Si6 63°, 2.63
3: O1-C2-C3-C4 1°; C2-C3-C4-C5 178°; C3-C4-C5-Si6 68°, 3.30
4: O1-C2-C3-C4 -122°; C2-C3-C4-C5 66°; C3-C4-C5-Si6 180°, 3.39
5: O1-C2-C3-C4 120°; C2-C3-C4-C5 177°; C3-C4-C5-Si6 -179°, 4.23